# Calculated electron affinities of radicals (gas phase, 298.15 K, from a machine-learned potential, ±0.5 kcal/mol)

| radical | anion | electron affinity (kcal/mol) |
| --- | --- | --- |
| [C]#CCc1ncccc1OC | [C-]#CCc1ncccc1OC | 70.4 |
| [CH2]S(=O)(=O)C(F)CCF | [CH2-]S(=O)(=O)C(F)CCF | 62.0 |
| CS(=O)(=O)[C](F)CCF | CS(=O)(=O)[C-](F)CCF | 51.2 |
| C=N[CH]C(=O)OC | C=N[CH-]C(=O)OC | 41.9 |
| [O]CCCc1cccc(CO)c1 | [O-]CCCc1cccc(CO)c1 | 57.9 |
| [O]Cc1cccc(CCCO)c1 | [O-]Cc1cccc(CCCO)c1 | 51.3 |
| CN(C)C(C)([NH])C#N | CN(C)C(C)([NH-])C#N | 43.9 |
| CS[CH]C(=O)c1cccc(OC(C)=O)c1 | CS[CH-]C(=O)c1cccc(OC(C)=O)c1 | 48.4 |
| [CH2]C(=O)Oc1cccc(C(=O)CSC)c1 | [CH2-]C(=O)Oc1cccc(C(=O)CSC)c1 | 55.7 |
| CSC1CC([S])CO1 | CSC1CC([S-])CO1 | 56.6 |
| [NH]c1cc(O)no1 | [NH-]c1cc(O)no1 | 50.5 |
| Nc1cc([O])no1 | Nc1cc([O-])no1 | 57.1 |
| [CH2]C(=O)COC(=O)NCOC(C)=O | [CH2-]C(=O)COC(=O)NCOC(C)=O | 51.9 |
| CC(=O)COC(=O)[N]COC(C)=O | CC(=O)COC(=O)[N-]COC(C)=O | 79.7 |
| [CH2]C(=O)OCNC(=O)OCC(C)=O | [CH2-]C(=O)OCNC(=O)OCC(C)=O | 54.1 |